# Vibrations, calculated (isolated molecules, harmonic)

## C[C@@H](CCN)C(=O)OO, C5H11NO3

Harmonic vibrations (cm^-1): 73, 88, 121, 186, 206, 237, 272, 302, 330, 370, 403, 471, 499, 573, 605, 741, 826, 845, 902, 912, 936, 978, 1003, 1032, 1094, 1112, 1168, 1180, 1242, 1271, 1319, 1341, 1385, 1396, 1419, 1436, 1490, 1498, 1501, 1511, 1531, 1660, 1793, 2998, 3030, 3051, 3054, 3074, 3100, 3131, 3145, 3491, 3507, 3598
Zero-point energy: 106.4 kcal/mol
Entropy at 298.15 K (vibrations below 60 cm^-1 counted as 60): 406.1 J/(mol K)
Rotational constants (GHz): 2.177, 1.308, 1.055

## C[C@@H](CCN)P(C)(C)=O, C6H16NOP

Harmonic vibrations (cm^-1): 64, 92, 163, 171, 189, 195, 212, 230, 256, 264, 276, 296, 383, 388, 412, 443, 559, 634, 715, 748, 825, 842, 863, 882, 916, 930, 955, 959, 1003, 1011, 1092, 1125, 1161, 1186, 1219, 1246, 1313, 1320, 1324, 1333, 1373, 1388, 1415, 1435, 1454, 1464, 1467, 1478, 1489, 1503, 1505, 1520, 1682, 2995, 3009, 3025, 3038, 3040, 3046, 3072, 3079, 3111, 3129, 3132, 3138, 3144, 3147, 3453, 3576
Zero-point energy: 139.4 kcal/mol
Entropy at 298.15 K (vibrations below 60 cm^-1 counted as 60): 439.8 J/(mol K)
Rotational constants (GHz): 1.825, 1.126, 0.933